## Enthalpies of isomers (calculated, gas phase, 298.15 K)

### C15H17NO2 (±0.8 kcal/mol)

isomer: enthalpy above the lowest of these (kcal/mol)
- N#Cc1ccc(CC(=O)C[C@@H](O)C2CCC2)cc1: 35.9
- C[C@@H](CC1CC1)OC(=O)Cc1ccc(C#N)cc1: 26.7
- CN(CCc1ccccc1)C(=O)Cc1ccco1: 22.7
- CO[C@@](O)(Cc1ccc(C)cc1)c1ccncc1: 18.0
- O[C@@H](Cc1ccccc1)[C@@H](O)Cc1ccncc1: 15.5
- Cc1ccc([C@@H](O)[C@H](O)Cc2ccncc2)cc1: 14.4
- Nc1ccc([C@@H](O)[C@@H](O)Cc2ccccc2)cc1: 9.8
- Cc1ccc(CC(O)(O)c2ccc(N)cc2)cc1: 0.0

### C15H14BrFO (±0.8 kcal/mol)

- COc1ccc(C[C@@H](Br)c2ccc(F)cc2)cc1: 3.1
- COc1ccc([C@@H](Br)Cc2ccc(F)cc2)cc1: 2.8
- Fc1ccc(CC[C@@H](Br)Oc2ccccc2)cc1: 0.0

### C6H7NO5 (±0.2 kcal/mol)

- O=C(O)CC(=O)/C=C/C[N+](=O)[O-]: 0.3
- O=C(O)CC(=O)/C=C\C[N+](=O)[O-]: 0.0

### C4H7NO (±0.16 kcal/mol)

- C=C/C=N\OC: 1.0
- C=C/C=N/OC: 0.0